A relaxed molecule, computed positions (Å). Atoms in the order of the SMILES, hydrogens last

atom x y z
C1 2.15 -1.85 -0.64
C2 1.75 -0.58 -0.68
C3 0.80 0.04 0.29
C4 -0.47 0.55 -0.41
C5 -1.41 1.23 0.54
C6 -2.62 0.77 0.79
F7 -3.45 1.38 1.66
H8 1.79 -2.52 0.14
H9 2.83 -2.25 -1.37
H10 2.13 0.07 -1.47
H11 1.28 0.88 0.79
H12 0.52 -0.68 1.06
H13 -0.18 1.25 -1.20
H14 -0.98 -0.29 -0.90
H15 -1.07 2.11 1.06
H16 -3.07 -0.11 0.34

Bonds of each atom but hydrogen, with their lengths:
C1: C2 1.33, H8 1.09, H9 1.07
C2: C1 1.33, C3 1.49, H10 1.09
C3: C2 1.49, C4 1.54, H11 1.09, H12 1.09
C4: C3 1.54, C5 1.50, H13 1.09, H14 1.10
C5: C4 1.50, C6 1.32, H15 1.08
C6: C5 1.32, F7 1.35, H16 1.09
F7: C6 1.35

Double bonds: C1=C2, C5=C6

SMILES: C=CCC/C=C/F